# Bond dissociation enthalpy by substituent, calculated (isolated molecules, 298.15 K, from a machine-learned potential, ±2 kJ/mol)

| substituent | molecule | product | bond dissociation enthalpy (kJ/mol) |
| --- | --- | --- | --- |
| carboxymethyl | O=C(O)CCOP(=O)(O)OP(=O)(O)O | O=C(O)CCOP(=O)(O)O[P](=O)O + [OH] | 517 |
| acetamido | CC(=O)NCOP(=O)(O)OP(=O)(O)O | CC(=O)NCOP(=O)(O)O[P](=O)O + [OH] | 518 |
| 2-oxopropyl | CC(=O)CCOP(=O)(O)OP(=O)(O)O | CC(=O)CCOP(=O)(O)O[P](=O)O + [OH] | 523 |
| hydroxymethyl | O=P(O)(O)OP(=O)(O)OCCO | O=[P](O)OP(=O)(O)OCCO + [OH] | 523 |
| ethyl | CCCOP(=O)(O)OP(=O)(O)O | CCCOP(=O)(O)O[P](=O)O + [OH] | 527 |
| methoxymethyl | COCCOP(=O)(O)OP(=O)(O)O | COCCOP(=O)(O)O[P](=O)O + [OH] | 528 |
| ethynyl | C#CCOP(=O)(O)OP(=O)(O)O | C#CCOP(=O)(O)O[P](=O)O + [OH] | 529 |
| cyclobutyl | O=P(O)(O)OP(=O)(O)OCC1CCC1 | O=[P](O)OP(=O)(O)OCC1CCC1 + [OH] | 532 |
| methyl | CCOP(=O)(O)OP(=O)(O)O | CCOP(=O)(O)O[P](=O)O + [OH] | 532 |
| isopropenyl | C=C(C)COP(=O)(O)OP(=O)(O)O | C=C(C)COP(=O)(O)O[P](=O)O + [OH] | 533 |
| trifluoromethoxy | O=P(O)(O)OP(=O)(O)OCOC(F)(F)F | O=[P](O)OP(=O)(O)OCOC(F)(F)F + [OH] | 533 |
| phenoxy | O=P(O)(O)OP(=O)(O)OCOc1ccccc1 | O=[P](O)OP(=O)(O)OCOc1ccccc1 + [OH] | 534 |
| vinyl | C=CCOP(=O)(O)OP(=O)(O)O | C=CCOP(=O)(O)O[P](=O)O + [OH] | 534 |
| 2-thienyl | O=P(O)(O)OP(=O)(O)OCc1cccs1 | O=[P](O)OP(=O)(O)OCc1cccs1 + [OH] | 534 |
| methylsulfonyl | CS(=O)(=O)COP(=O)(O)OP(=O)(O)O | CS(=O)(=O)COP(=O)(O)O[P](=O)O + [OH] | 536 |
| 2-hydroxyethyl | O=P(O)(O)OP(=O)(O)OCCCO | O=[P](O)OP(=O)(O)OCCCO + [OH] | 536 |
| 4-methylphenyl | Cc1ccc(COP(=O)(O)OP(=O)(O)O)cc1 | Cc1ccc(COP(=O)(O)O[P](=O)O)cc1 + [OH] | 537 |
| trifluoromethyl | O=P(O)(O)OP(=O)(O)OCC(F)(F)F | O=[P](O)OP(=O)(O)OCC(F)(F)F + [OH] | 538 |
| 4-cyanophenyl | N#Cc1ccc(COP(=O)(O)OP(=O)(O)O)cc1 | N#Cc1ccc(COP(=O)(O)O[P](=O)O)cc1 + [OH] | 538 |
| dimethylphosphino | CP(C)COP(=O)(O)OP(=O)(O)O | CP(C)COP(=O)(O)O[P](=O)O + [OH] | 539 |

| substituent | molecule | product | bond dissociation enthalpy (kJ/mol) |
| --- | --- | --- | --- |
| methylthio | CSc1cccnc1C(C)C | CSc1[c]ccnc1C(C)C + [H] | 461 |
| acetyl | CC(=O)c1cccnc1C(C)C | CC(=O)c1[c]ccnc1C(C)C + [H] | 462 |
| ethyl | CCc1cccnc1C(C)C | CCc1[c]ccnc1C(C)C + [H] | 466 |
| methoxy | COc1cccnc1C(C)C | COc1[c]ccnc1C(C)C + [H] | 467 |
| H | 2-isopropylpyridine (CC(C)c1ccccn1) | CC(C)c1c[c]ccn1 + [H] | 467 |
| 2-hydroxyethyl | CC(C)c1ncccc1CCO | CC(C)c1ncc[c]c1CCO + [H] | 468 |
| phenyl | CC(C)c1ncccc1-c1ccccc1 | CC(C)c1ncc[c]c1-c1ccccc1 + [H] | 469 |
| 2-thienyl | CC(C)c1ncccc1-c1cccs1 | CC(C)c1ncc[c]c1-c1cccs1 + [H] | 471 |
| carboxy | CC(C)c1ncccc1C(=O)O | CC(C)c1ncc[c]c1C(=O)O + [H] | 471 |
| bromo | CC(C)c1ncccc1Br | CC(C)c1ncc[c]c1Br + [H] | 473 |
| ethynyl | C#Cc1cccnc1C(C)C | C#Cc1[c]ccnc1C(C)C + [H] | 473 |
| methylsulfonyl | CC(C)c1ncccc1S(C)(=O)=O | CC(C)c1ncc[c]c1S(C)(=O)=O + [H] | 475 |
| methylsulfinyl | CC(C)c1ncccc1S(C)=O | CC(C)c1ncc[c]c1S(C)=O + [H] | 481 |